**Conformers, calculated (isolated molecules, atoms numbered as in the SMILES, hydrogens last, ±0.1 kcal/mol)**

C[P@@H]N

{"conformer": "1", "shape": "C1-P2-N3-H8 65°", "delta_e_kcal_per_mol": 0.00}
{"conformer": "2", "shape": "C1-P2-N3-H8 34°", "delta_e_kcal_per_mol": 0.30}

C[P@@H]NC(C)=O

{"conformer": "1", "shape": "C1-P2-N3-C4 60°; P2-N3-C4-C5 176°", "delta_e_kcal_per_mol": 0.00}
{"conformer": "2", "shape": "C1-P2-N3-C4 -130°; P2-N3-C4-C5 0°", "delta_e_kcal_per_mol": 1.80}
{"conformer": "3", "shape": "C1-P2-N3-C4 -82°; P2-N3-C4-C5 -175°", "delta_e_kcal_per_mol": 2.56}
{"conformer": "4", "shape": "C1-P2-N3-C4 69°; P2-N3-C4-C5 3°", "delta_e_kcal_per_mol": 2.71}

C[P@@H]Oc1ccccc1

{"conformer": "1", "shape": "C1-P2-O3-C4 -170°; P2-O3-C4-C5 156°", "delta_e_kcal_per_mol": 0.00}
{"conformer": "2", "shape": "C1-P2-O3-C4 -106°; P2-O3-C4-C5 -158°", "delta_e_kcal_per_mol": 0.33}

C[P@@H]P(C)C

{"conformer": "1", "shape": "C1-P2-P3-C4 174°", "delta_e_kcal_per_mol": 0.00}
{"conformer": "2", "shape": "C1-P2-P3-C4 29°", "delta_e_kcal_per_mol": 0.35}